**Calculated reaction energies (gas phase, 298.15 K, ±1.7 to 5 kJ/mol)**

| reaction | type | reaction enthalpy (kJ/mol) |
| --- | --- | --- |
| O=Cc1ccnc(F)c1 + C#N (hydrogen cyanide) → N#CC(O)c1ccnc(F)c1 | addition of hydrogen cyanide to the carbonyl group | -41.8 |
| COC(=N)C[Si](C)(C)C + C (methane) → COC(C)=N + C[Si](C)(C)C | exchange of groups with methane | 10.9 |
| CCSC + C (methane) → CC (ethane) + CSC (dimethyl sulfide) | exchange of groups with methane | 12.9 |
| c1ccc2cc(Cc3ncc4ncccc4n3)ccc2c1 + O[N+](=O)[O-] (nitric acid) → O=[N+]([O-])c1nc(Cc2ccc3ccccc3c2)nc2cccnc12 + O (water) | nitration of the aromatic ring with nitric acid | -98.8 |
| O=C(C[N+](=O)[O-])OP(=O)(O)O + 3 [H][H] (hydrogen) → NCC(=O)OP(=O)(O)O + 2 O (water) | reduction of the nitro group with hydrogen | -468.0 |
| Nc1ccc(CO[N+](=O)[O-])cc1 + ClCl (chlorine) → Nc1ccc(C(Cl)O[N+](=O)[O-])cc1 + Cl (hydrogen chloride) | chlorination of a saturated carbon | -118.7 |